Vibrations (calculated, gas phase, harmonic)

CC(=O)Nc1cc(F)nc(Br)c1, C7H6BrFN2O

Frequencies (harmonic, cm-1): 37, 47, 72, 122, 161, 195, 223, 255, 259, 320, 380, 503, 535, 547, 575, 599, 607, 664, 714, 736, 847, 865, 897, 973, 996, 1004, 1045, 1059, 1168, 1198, 1253, 1281, 1360, 1405, 1443, 1472, 1479, 1497, 1546, 1633, 1645, 1783, 3055, 3129, 3174, 3209, 3278, 3635
Zero-point energy: 78.5 kcal/mol
Entropy at 298.15 K (vibrations below 60 cm^-1 counted as 60): 453.6 J/(mol K)
Rotational constants (GHz): 1.188, 0.325, 0.255

CC(=O)Nc1cc(N)nc(C2CC2)c1, C10H13N3O

Frequencies (harmonic, cm-1): 31, 42, 58, 82, 123, 148, 178, 207, 251, 264, 312, 343, 382, 406, 476, 513, 531, 537, 585, 610, 620, 653, 687, 723, 759, 793, 812, 838, 873, 879, 925, 946, 994, 1000, 1022, 1046, 1057, 1058, 1086, 1094, 1128, 1155, 1187, 1212, 1225, 1241, 1267, 1311, 1350, 1404, 1452, 1458, 1465, 1480, 1497, 1500, 1513, 1560, 1637, 1646, 1664, 1770, 3054, 3128, 3148, 3151, 3168, 3177, 3182, 3241, 3253, 3256, 3586, 3639, 3706
Zero-point energy: 139.7 kcal/mol
Entropy at 298.15 K (vibrations below 60 cm^-1 counted as 60): 486.3 J/(mol K)
Rotational constants (GHz): 1.418, 0.365, 0.297

CC(=O)Nc1cc(O)cc(C(=O)O)n1, C8H8N2O4

Frequencies (harmonic, cm-1): 20, 49, 65, 86, 123, 151, 190, 233, 258, 290, 322, 391, 419, 427, 524, 532, 550, 562, 606, 630, 664, 689, 725, 743, 745, 799, 882, 912, 921, 998, 1004, 1016, 1054, 1059, 1149, 1182, 1228, 1247, 1257, 1350, 1374, 1405, 1415, 1474, 1484, 1497, 1513, 1561, 1640, 1667, 1773, 1837, 3056, 3132, 3169, 3209, 3261, 3631, 3633, 3832
Zero-point energy: 102.4 kcal/mol
Entropy at 298.15 K (vibrations below 60 cm^-1 counted as 60): 476.0 J/(mol K)
Rotational constants (GHz): 1.089, 0.426, 0.307

CC(=O)Oc1cc(C(C)=O)nc(C(C)=O)c1, C11H11NO4

Frequencies (harmonic, cm-1): 32, 44, 46, 59, 85, 89, 124, 133, 140, 145, 175, 218, 272, 293, 304, 362, 424, 431, 435, 522, 542, 564, 588, 602, 620, 630, 667, 719, 752, 855, 878, 924, 936, 950, 978, 1006, 1014, 1040, 1044, 1047, 1071, 1097, 1145, 1220, 1233, 1256, 1299, 1365, 1394, 1406, 1412, 1459, 1461, 1466, 1471, 1474, 1476, 1480, 1486, 1618, 1634, 1758, 1761, 1836, 3057, 3057, 3068, 3129, 3129, 3144, 3171, 3172, 3187, 3228, 3243
Zero-point energy: 128.0 kcal/mol
Entropy at 298.15 K (vibrations below 60 cm^-1 counted as 60): 545.3 J/(mol K)
Rotational constants (GHz): 0.626, 0.388, 0.248